## Computed conformers (gas phase, atoms numbered as in the SMILES, hydrogens last, ±0.4 kJ/mol)

### N=C(O)CCC(=O)O

| conformer | shape | energy above the lowest (kJ/mol) |
| --- | --- | --- |
| 1 | N1-C2-O3-H10 175°; N1-C2-C4-C5 -110°; C2-C4-C5-C6 -77°; C4-C5-C6-O7 9°; C5-C6-O8-H15 -179°; hydrogen bond O3-H···O7 1.84 Å | 0.00 |
| 2 | N1-C2-O3-H10 -1°; N1-C2-C4-C5 93°; C2-C4-C5-C6 -73°; C4-C5-C6-O7 -17°; C5-C6-O8-H15 178° | 1.80 |
| 3 | N1-C2-O3-H10 0°; N1-C2-C4-C5 -122°; C2-C4-C5-C6 179°; C4-C5-C6-O7 0°; C5-C6-O8-H15 180° | 2.77 |
| 4 | N1-C2-O3-H10 0°; N1-C2-C4-C5 139°; C2-C4-C5-C6 80°; C4-C5-C6-O7 34°; C5-C6-O8-H15 -178° | 7.08 |

### N=C(O)CCCl

| conformer | shape | energy above the lowest (kJ/mol) |
| --- | --- | --- |
| 1 | N1-C2-O3-H8 2°; N1-C2-C4-C5 -124°; C2-C4-C5-Cl6 64° | 0.00 |
| 2 | N1-C2-O3-H8 1°; N1-C2-C4-C5 5°; C2-C4-C5-Cl6 -71° | 1.29 |
| 3 | N1-C2-O3-H8 0°; N1-C2-C4-C5 -118°; C2-C4-C5-Cl6 -178° | 1.30 |
| 4 | N1-C2-O3-H8 172°; N1-C2-C4-C5 -119°; C2-C4-C5-Cl6 -74° | 9.54 |
| 5 | N1-C2-O3-H8 180°; N1-C2-C4-C5 1°; C2-C4-C5-Cl6 180° | 10.54 |